Computed conformers (isolated molecules, atoms numbered as in the SMILES, hydrogens last, ±0.4 kJ/mol):

**CC[C@H]1CNC[C@@]2(C(C)=O)CC[C@@]2(SC)C1**

conformer: shape | ΔE (kJ/mol)
1: C1-C2-C3-C4 167°; C6-C7-C8-C9 97°; C12-C13-S14-C15 62° | 0.0
2: C1-C2-C3-C4 69°; C6-C7-C8-C9 101°; C12-C13-S14-C15 173° | 1.5
3: C1-C2-C3-C4 165°; C6-C7-C8-C9 -47°; C12-C13-S14-C15 55° | 4.2
4: C1-C2-C3-C4 -68°; C6-C7-C8-C9 -46°; C12-C13-S14-C15 58° | 6.2
5: C1-C2-C3-C4 165°; C6-C7-C8-C9 -84°; C12-C13-S14-C15 -52° | 6.5

**CC[C@H]1CNC[C@H]2[C@@](OC)(OC(C)=O)CCC[C@]12C(=O)O**

1: C1-C2-C3-C4 73°; C7-C8-O9-C10 179°; C7-C8-O11-C12 -74°; C8-O11-C12-C13 178°; C17-C18-C19-O20 0°; hydrogen bond O21-H···N5 1.63 Å | 0.0
2: C1-C2-C3-C4 65°; C7-C8-O9-C10 177°; C7-C8-O11-C12 -78°; C8-O11-C12-C13 167°; C17-C18-C19-O20 176° | 1.8
3: C1-C2-C3-C4 64°; C7-C8-O9-C10 58°; C7-C8-O11-C12 71°; C8-O11-C12-C13 177°; C17-C18-C19-O20 2° | 4.1
4: C1-C2-C3-C4 65°; C7-C8-O9-C10 56°; C7-C8-O11-C12 177°; C8-O11-C12-C13 -179°; C17-C18-C19-O20 -11° | 4.2
5: C1-C2-C3-C4 66°; C7-C8-O9-C10 178°; C7-C8-O11-C12 -79°; C8-O11-C12-C13 165°; C17-C18-C19-O20 177° | 5.0